Computed reaction thermochemistry (isolated molecules, 298.15 K, ±3 kJ/mol):

reaction	heat of reaction (kJ/mol)
C#CC1C=CC([N+](=O)[O-])C=C1 + hydrogen chloride, Cl ⇌ C#CC1C=CC([N+](=O)[O-])C(Cl)C1	-61
C#CC1C=CC([N+](=O)[O-])C=C1 + hydrogen chloride, Cl ⇌ C#CC1C=CC([N+](=O)[O-])CC1Cl	-64